## Geometry, calculated (gas phase, Å, at the energy minimum)

14
C5H4ClF3O
H 0.2089 2.1485 -1.0043
H -0.2164 -2.1946 1.0547
C -0.5201 -1.4355 1.7566
C -0.1028 0.4210 0.2040
C -0.5171 -0.1302 1.4835
H -0.8330 0.5840 2.2300
F 0.9823 -1.4270 -2.5176
H -0.4174 2.3982 0.7201
F 1.7896 0.4736 -1.9209
C -0.0964 1.7291 -0.0617
O 0.2753 -0.5861 -0.6742
F -0.2304 0.3437 -2.6368
C 0.6970 -0.2862 -1.9195
Cl -1.0195 -2.0386 3.2861
SMILES: C=C(/C=C/Cl)OC(F)(F)F

13
C5H5ClOS
H -2.1440 2.1774 1.7319
H 1.2057 0.7180 -2.2781
C 0.4795 -0.1395 -0.4740
H 0.8316 -2.1250 0.3350
H 2.1109 -0.6935 -1.6875
C 1.5739 0.2026 -1.3971
C -0.9690 -0.9523 1.0119
Cl 2.7728 1.3036 -0.6332
C -1.3564 0.2951 0.6342
O -0.4840 0.8019 -0.2866
H -1.4774 -1.5756 1.7247
C 0.2282 -1.2358 0.2877
S -2.7718 1.2233 1.0313
SMILES: Sc1ccc(CCl)o1

25
C10H13FO
H 0.4422 1.2423 1.1978
H 1.5343 -0.9910 1.0305
H 1.9344 1.7785 -1.9622
H 0.7442 0.0039 3.3655
H 0.3611 -2.6672 -0.4306
C -1.3224 2.0428 -1.8565
C 0.2041 0.4858 -1.7451
C -0.1809 -0.2121 2.8328
C 0.0449 -1.6231 -0.3890
O -1.1398 0.7052 -1.7141
F 0.3626 -1.6419 -2.7292
H -2.3425 2.3786 -1.8625
C -0.1532 -1.6316 2.2272
H -1.1651 -1.9921 2.0373
C 0.8670 1.6595 -1.9026
H 1.7532 -0.8967 -1.4888
C -0.1326 2.6810 -1.9719
C -0.1378 0.3433 1.3935
H 0.4129 -2.4069 2.7392
H -1.0255 0.0607 3.4607
C 0.4443 -1.0190 0.9412
H -1.0410 -1.6028 -0.4986
H 0.0138 3.7391 -2.0938
H -1.1437 0.4753 0.9941
C 0.6652 -0.9115 -1.5748
SMILES: F[C@H](CC1CCC1)c1ccco1

28
C8H16BNO2
C 2.0801 0.1108 0.3189
O 1.5070 -2.7947 1.2502
H -1.6168 -1.3163 -1.1806
H 2.7301 -0.2921 1.0903
H -2.2654 -1.3457 0.4658
H -1.3405 -3.5242 0.0222
C -0.0332 0.9087 -0.3575
H 2.3372 -0.3709 -0.6255
C -2.4360 1.1638 -1.2519
H 0.4085 0.2720 1.6225
H 0.2503 0.5855 -1.3690
H -2.1098 0.8421 -2.2423
H 0.3179 2.6416 0.8749
H 2.5878 2.0968 1.1069
C -1.4687 -0.9377 -0.1626
H -1.8265 0.9687 0.7995
C 0.7147 2.1891 -0.0359
H 0.6698 2.9368 -0.8251
C 0.6015 -0.0776 0.5965
C -1.5105 0.6108 -0.1852
H 2.8259 1.9493 -0.6188
H -2.4417 2.2534 -1.2362
C 2.1688 1.6632 0.2005
B 0.2761 -2.6063 0.6701
H -3.4615 0.8224 -1.1082
O -0.5018 -3.7227 0.4363
H 1.6708 -3.7255 1.4036
N -0.1341 -1.3015 0.3406
SMILES: C[C@H]1CN(B(O)O)[C@H]2CCC[C@H]12

28
C8H16BNO2
C 1.2039 0.9241 -0.4241
C -0.4383 0.2227 1.1531
H 2.6652 -1.3718 -3.1578
H 1.7736 -0.1273 2.8345
H -1.9268 1.5490 2.0666
H 2.2567 0.9885 -0.6898
O 2.3788 -0.7306 -2.5072
H 0.6913 1.7916 -0.8551
H -1.3214 2.0840 0.5007
H 2.0449 -0.9938 1.3206
O 0.6618 -2.3331 -2.3191
H -0.1660 -2.5431 -1.8886
H 2.9954 0.4436 1.6939
C -0.5558 -0.6408 -0.1402
H -0.5625 -1.7069 0.1028
C 2.0049 -0.0033 1.7766
C 0.9564 0.8563 1.0847
B 1.2080 -1.1329 -1.9106
H -3.4995 1.0643 -0.0398
H -2.4107 -1.0644 -1.2628
H -0.5399 -0.4030 2.0411
H 0.9474 1.8558 1.5241
H -1.6758 0.5046 -1.5765
C -1.8919 -0.2272 -0.7958
C -1.6121 1.2045 1.0826
H -3.1287 -0.3258 0.9775
N 0.6318 -0.3193 -0.9174
C -2.6905 0.4340 0.3261
SMILES: C[C@H]1CN(B(O)O)[C@@H]2CCC[C@H]12

37
C11H24N2
H 2.4349 1.9138 -2.8779
H -3.0951 -2.7205 2.7246
H -2.4054 -1.1006 2.6583
N -2.1306 -2.2775 0.9462
H 1.5264 3.8939 -1.6231
C 1.0460 -0.4521 0.1666
H -1.3824 1.7281 -0.9245
H -0.8566 -3.9918 0.9703
C 0.8097 3.2164 -1.1571
H -1.7987 -3.7155 -0.5117
C -1.8200 -3.6428 0.5717
C 1.7620 1.2457 -2.3379
H 0.4827 -2.2423 1.2260
H -1.3498 -2.5047 2.9318
H -2.5994 -4.2962 0.9620
C -2.2351 -2.1421 2.3924
H -2.7663 -0.2628 -0.3721
H 0.3399 1.4475 0.8162
H 1.9980 -0.3778 0.6927
H 2.2547 0.2773 -2.2554
H 2.5539 2.4012 0.8146
H 3.3147 1.1013 -0.1093
C 2.7488 2.0280 -0.1928
H 3.3819 2.7549 -0.7032
H 1.2172 -1.0037 -0.7599
H 0.5151 3.6466 -0.1978
C 0.4839 0.9358 -0.1462
C 0.0779 -1.2494 1.0279
H -0.8117 0.2755 -1.7448
H -1.9891 0.4371 1.0571
H -0.0436 -0.7371 1.9959
C -0.9015 0.7620 -0.7712
H 0.8641 1.1220 -2.9427
C -1.8042 -0.0924 0.1065
C 1.4414 1.8359 -0.9645
H -0.0702 3.1775 -1.7975
N -1.1934 -1.3911 0.3286
SMILES: CN(C)N1CCC(C(C)(C)C)CC1